# Proton affinities, computed (gas phase, 298.15 K, machine-learned potential, ±0.4 kcal/mol)

## CSc1c[nH]c(F)n1

ion formed: atom; proton affinity (kcal/mol)
CSc1c[nH]c(F)[nH+]1: N; 216.7
C[SH+]c1c[nH]c(F)n1: S; 201.2

## CCCC=NCO

CCCC=[NH+]CO: N; 223.5
CCCC=NC[OH2+]: O; 190.4